Calculated conformers (isolated molecules, atoms numbered as in the SMILES, hydrogens last, machine-learned potential, ±0.4 kJ/mol)

COC(=O)N1C[C@H]2CCCCC[C@@H]2C1:

conformer	shape	energy above the lowest (kJ/mol)
1	C1-O2-C3-O4 0°; O2-C3-N5-C6 2°	0.0
2	C1-O2-C3-O4 -1°; O2-C3-N5-C6 -1°	0.1
3	C1-O2-C3-O4 0°; O2-C3-N5-C6 3°	1.6
4	C1-O2-C3-O4 -1°; O2-C3-N5-C6 1°	5.6

COC(=O)N1C[C@@H]2CCCCC[C@@H]2C1:

conformer	shape	energy above the lowest (kJ/mol)
1	C1-O2-C3-O4 1°; O2-C3-N5-C6 0°	0.0
2	C1-O2-C3-O4 0°; O2-C3-N5-C6 -178°	0.1
3	C1-O2-C3-O4 0°; O2-C3-N5-C6 -173°	0.3
4	C1-O2-C3-O4 0°; O2-C3-N5-C6 2°	6.8

COC(=O)N1C[C@H]2CCN[C@H]2[C@H]1[C@H](CCc1ncsn1)NO:

conformer	shape	energy above the lowest (kJ/mol)
1	C1-O2-C3-O4 -1°; O2-C3-N5-C6 162°; C11-C12-C13-C14 -69°; C12-C13-C14-C15 173°; C13-C14-C15-C16 -72°; hydrogen bond N10-H···N20 2.23 Å	0.0
2	C1-O2-C3-O4 1°; O2-C3-N5-C6 -17°; C11-C12-C13-C14 -169°; C12-C13-C14-C15 62°; C13-C14-C15-C16 55°; hydrogen bond N21-H···N10 2.11 Å	2.7
3	C1-O2-C3-O4 1°; O2-C3-N5-C6 -6°; C11-C12-C13-C14 -128°; C12-C13-C14-C15 62°; C13-C14-C15-C16 54°; hydrogen bond N10-H···O22 2.17 Å	4.1
4	C1-O2-C3-O4 6°; O2-C3-N5-C6 -16°; C11-C12-C13-C14 74°; C12-C13-C14-C15 72°; C13-C14-C15-C16 -93°	4.4
5	C1-O2-C3-O4 1°; O2-C3-N5-C6 -15°; C11-C12-C13-C14 63°; C12-C13-C14-C15 158°; C13-C14-C15-C16 178°; hydrogen bond N10-H···O22 2.26 Å	6.9

COC(=O)N1C[C@H]2CCN[C@H]2[C@H]1[C@@H](CCc1ncsn1)NO:

conformer	shape	energy above the lowest (kJ/mol)
1	C1-O2-C3-O4 -2°; O2-C3-N5-C6 164°; C11-C12-C13-C14 174°; C12-C13-C14-C15 175°; C13-C14-C15-C16 54°	0.0
2	C1-O2-C3-O4 0°; O2-C3-N5-C6 -5°; C11-C12-C13-C14 -69°; C12-C13-C14-C15 -120°; C13-C14-C15-C16 57°; hydrogen bond N21-H···N10 2.17 Å	6.2
3	C1-O2-C3-O4 1°; O2-C3-N5-C6 -21°; C11-C12-C13-C14 -63°; C12-C13-C14-C15 -55°; C13-C14-C15-C16 -48°	10.7
4	C1-O2-C3-O4 0°; O2-C3-N5-C6 -18°; C11-C12-C13-C14 -53°; C12-C13-C14-C15 -65°; C13-C14-C15-C16 -179°	13.2
5	C1-O2-C3-O4 0°; O2-C3-N5-C6 -15°; C11-C12-C13-C14 -64°; C12-C13-C14-C15 -63°; C13-C14-C15-C16 -172°	17.2

COC(=O)N1C[C@H]2CCN[C@H]2[C@@H]1[C@H](CCc1ncsn1)NO:

conformer	shape	energy above the lowest (kJ/mol)
1	C1-O2-C3-O4 0°; O2-C3-N5-C6 -12°; C11-C12-C13-C14 70°; C12-C13-C14-C15 -179°; C13-C14-C15-C16 -55°	0.0
2	C1-O2-C3-O4 1°; O2-C3-N5-C6 -2°; C11-C12-C13-C14 81°; C12-C13-C14-C15 -61°; C13-C14-C15-C16 -65°; hydrogen bond O22-H···N20 2.05 Å	4.3
3	C1-O2-C3-O4 0°; O2-C3-N5-C6 -180°; C11-C12-C13-C14 56°; C12-C13-C14-C15 157°; C13-C14-C15-C16 -68°	5.2
4	C1-O2-C3-O4 -1°; O2-C3-N5-C6 -170°; C11-C12-C13-C14 64°; C12-C13-C14-C15 79°; C13-C14-C15-C16 -67°	7.6
5	C1-O2-C3-O4 1°; O2-C3-N5-C6 -174°; C11-C12-C13-C14 61°; C12-C13-C14-C15 45°; C13-C14-C15-C16 52°	10.0

COC(=O)N1C[C@H]2CCN[C@H]2[C@@H]1[C@@H](CCc1ncsn1)NO:

conformer	shape	energy above the lowest (kJ/mol)
1	C1-O2-C3-O4 -8°; O2-C3-N5-C6 19°; C11-C12-C13-C14 -66°; C12-C13-C14-C15 -73°; C13-C14-C15-C16 93°; hydrogen bond O22-H···N10 2.06 Å	0.0
2	C1-O2-C3-O4 -2°; O2-C3-N5-C6 19°; C11-C12-C13-C14 -74°; C12-C13-C14-C15 161°; C13-C14-C15-C16 -74°; hydrogen bond O22-H···N20 2.02 Å	3.7
3	C1-O2-C3-O4 0°; O2-C3-N5-C6 2°; C11-C12-C13-C14 -55°; C12-C13-C14-C15 -168°; C13-C14-C15-C16 -178°	13.3
4	C1-O2-C3-O4 2°; O2-C3-N5-C6 -167°; C11-C12-C13-C14 171°; C12-C13-C14-C15 -164°; C13-C14-C15-C16 -66°	16.2
5	C1-O2-C3-O4 3°; O2-C3-N5-C6 -172°; C11-C12-C13-C14 171°; C12-C13-C14-C15 82°; C13-C14-C15-C16 -176°	20.2